Reaction energies, computed (isolated molecules, 298.15 K, ±0.6 kcal/mol):

reaction: ΔH (kcal/mol) | Gibbs energy of reaction (kcal/mol) | log10 K
- C=CNC(C=C)CC#N + water, O → C=CNC(CC#N)C(C)O: -15.0 | -3.6 | 2.7
- C=CNC(C=C)CC#N + hydrogen chloride, Cl → C=CNC(CC#N)CCCl: -15.6 | -5.0 | 3.7
- C=CNC(C=C)CC#N + water, O → C=CC(CC#N)NCCO: -4.5 | 6.8 | -5.0
- C=CNC(C=C)CC#N + hydrogen, [H][H] → C=CC(CC#N)NCC: -24.8 | -16.4 | 12.0
- C=CNC(C=C)CC#N + hydrogen bromide, Br → C=CNC(CC#N)C(C)Br: -21.1 | -10.0 | 7.3
- C=CNC(C=C)CC#N + hydrogen chloride, Cl → C=CNC(CC#N)C(C)Cl: -18.1 | -7.5 | 5.5
- C=CNC(C=C)CC#N + methane, C → C=CCNC=C + CCC#N: 4.5 | 2.0 | -1.5
- C=CNC(C=C)CC#N + water, O → C=CNC(C=C)CC(N)=O: -17.4 | -6.7 | 4.9
- C=CC(=O)OCP(C)C + hydrogen, [H][H] → CCC(=O)OCP(C)C: -30.4 | -22.2 | 16.2
- C=CC(=O)OCP(C)C + chlorine, ClCl → C=CC(=O)OC(Cl)P(C)C + hydrogen chloride, Cl: -28.7 | -28.3 | 20.7
- C=CC(=O)OCP(C)C + methane, C → propene, C=CC + CP(C)COC=O: 9.8 | 7.5 | -5.5
- C=CC(=O)OCP(C)C + hydrogen bromide, Br → CP(C)COC(=O)CCBr: -16.0 | -5.6 | 4.1
- C=CC(=O)OCP(C)C + methane, C → ethylene, C=C + CC(=O)OCP(C)C: 4.9 | 3.3 | -2.4
- C=CC(=O)OCP(C)C + water, O → acrylic acid, C=CC(=O)O + CP(C)CO: 5.2 | 3.5 | -2.6
- C=CC(=O)OCP(C)C + hydrogen chloride, Cl → CC(Cl)C(=O)OCP(C)C: -12.7 | -2.1 | 1.6
- C=CC(=O)OCP(C)C + 1,3-butadiene, C=CC=C → CP(C)COC(=O)C1CC=CCC1: -38.8 | -24.2 | 17.7
- Nc1cc(O)n[nH]1 + nitric acid, O[N+](=O)[O-] → Nc1[nH]nc(O)c1[N+](=O)[O-] + water, O: -35.0 | -32.6 | 23.9
- Nc1cc(O)n[nH]1 + chlorine, ClCl → Nc1[nH]nc(O)c1Cl + hydrogen chloride, Cl: -26.0 | -25.6 | 18.8
- CCC(C)CCC(N)=O + methane, C → ethane, CC + CC(C)CCC(N)=O: 2.0 | 1.2 | -0.9
- CCC(C)CCC(N)=O + methane, C → ethane, CC + CCCCCC(N)=O: 3.3 | 1.8 | -1.3
- CCC(C)CCC(N)=O + water, O → CCC(C)CCC(=O)O + ammonia, N: 0.7 | 1.1 | -0.8
- CCC(C)CCC(N)=O + chlorine, ClCl → CCC(C)CC(Cl)C(N)=O + hydrogen chloride, Cl: -30.0 | -28.9 | 21.1
- CCC(C)CCC(N)=O + chlorine, ClCl → CC(CCCl)CCC(N)=O + hydrogen chloride, Cl: -29.3 | -28.3 | 20.7
- COCNCCN + methane, C → ethylamine, CCN + CNCOC: 6.0 | 3.7 | -2.7
- COCNCCN + chlorine, ClCl → NCCNCOCCl + hydrogen chloride, Cl: -32.3 | -31.8 | 23.3
- COCNCCN + methane, C → CCNCOC + methylamine, CN: 6.0 | 3.7 | -2.7
- COCNCCN + chlorine, ClCl → COCNCC(N)Cl + hydrogen chloride, Cl: -35.3 | -34.6 | 25.4
- CC(=O)OC(C)CO → CC(=O)OC(C)C=O + hydrogen, [H][H]: 20.2 | 11.3 | -8.3
- CC(=O)OC(C)CO → C=C(C)OC(C)=O + water, O: 10.1 | -1.3 | 0.9
- CC(=O)OC(C)CO + water, O → acetic acid, CC(=O)O + CC(O)CO: 3.1 | 1.8 | -1.3
- CC(=O)OC(C)CO + chlorine, ClCl → CC(=O)OC(CO)CCl + hydrogen chloride, Cl: -26.7 | -26.2 | 19.2
- CC(=O)OC(C)CO + methane, C → ethanol, CCO + ethyl acetate, CCOC(C)=O: 6.6 | 4.0 | -3.0
- CC(=O)OC(C)CO + chlorine, ClCl → CC(=O)OC(C)(Cl)CO + hydrogen chloride, Cl: -28.6 | -27.2 | 20.0
- CC#CCN=C=N + methane, C → C#CCN=C=N + ethane, CC: 7.5 | 7.7 | -5.7
- CC#CCN=C=N + chlorine, ClCl → N=C=NCC#CCCl + hydrogen chloride, Cl: -23.4 | -22.5 | 16.5
- CC#CCN=C=N + hydrogen, [H][H] → CC=CCN=C=N: -39.7 | -29.8 | 21.8
- CC#CCN=C=N + methane, C → CC#CC + CN=C=N: 1.7 | 0.6 | -0.5
- CC#CCN=C=N + chlorine, ClCl → CC#CC(Cl)N=C=N + hydrogen chloride, Cl: -26.4 | -25.7 | 18.8
- C=CCCOOC(C)=O + chlorine, ClCl → C=CCC(Cl)OOC(C)=O + hydrogen chloride, Cl: -32.1 | -31.8 | 23.3
- C=CCCOOC(C)=O + water, O → CC(=O)OOCCCCO: -10.9 | 1.1 | -0.8
- C=CCCOOC(C)=O + hydrogen, [H][H] → C=CCCO + acetic acid, CC(=O)O: -74.9 | -78.5 | 57.6
- C=CCCOOC(C)=O + 1,3-butadiene, C=CC=C → CC(=O)OOCCC1CC=CCC1: -40.1 | -25.1 | 18.4
- C=CCCOOC(C)=O + hydrogen bromide, Br → CC(=O)OOCCCCBr: -18.8 | -7.5 | 5.5
- C=CCCOOC(C)=O + chlorine, ClCl → C=CCCOOC(=O)CCl + hydrogen chloride, Cl: -21.9 | -20.6 | 15.1
- C=CCCOOC(C)=O + hydrogen, [H][H] → CCCCOOC(C)=O: -30.4 | -21.7 | 15.9
- C=CCCOOC(C)=O + water, O → CC(=O)OOCCC(C)O: -16.1 | -4.0 | 3.0